Computed positions (Å), molecules relaxed and distorted. Atoms in the order of the SMILES, hydrogens last

C=CC[C@H]1CC[C@@H]1Oc1ccccc1:

Relaxed:
atom	x (Å)	y (Å)	z (Å)
C1	-1.994	-3.897	-2.457
C2	-0.901	-3.147	-2.328
C3	-0.520	-2.410	-1.083
C4	-0.548	-0.907	-1.293
C5	-1.903	-0.188	-1.486
C6	-1.335	0.999	-0.673
C7	-0.296	0.016	-0.099
O8	1.048	0.420	0.022
C9	1.371	1.247	1.055
C10	2.721	1.585	1.161
C11	3.147	2.422	2.179
C12	2.236	2.933	3.104
C13	0.897	2.592	2.992
C14	0.452	1.752	1.971
H15	-2.233	-4.391	-3.389
H16	-2.677	-4.041	-1.630
H17	-0.241	-3.025	-3.180
H18	-1.204	-2.677	-0.274
H19	0.487	-2.702	-0.770
H20	0.137	-0.614	-2.092
H21	-2.697	-0.703	-0.944
H22	-2.234	0.005	-2.502
H23	-0.837	1.722	-1.318
H24	-1.997	1.518	0.016
H25	-0.641	-0.440	0.835
H26	3.413	1.178	0.439
H27	4.194	2.678	2.253
H28	2.571	3.586	3.897
H29	0.178	2.982	3.700
H30	-0.595	1.510	1.897

12.7 kcal/mol higher:
atom	x (Å)	y (Å)	z (Å)
C1	-1.995	-3.906	-2.499
C2	-0.885	-3.164	-2.320
C3	-0.507	-2.420	-1.057
C4	-0.545	-0.918	-1.258
C5	-1.911	-0.177	-1.487
C6	-1.328	1.005	-0.620
C7	-0.296	0.051	-0.089
O8	1.039	0.443	-0.003
C9	1.400	1.273	1.055
C10	2.746	1.590	1.161
C11	3.162	2.403	2.171
C12	2.212	2.919	3.116
C13	0.932	2.601	2.989
C14	0.435	1.728	1.972
H15	-2.229	-4.401	-3.370
H16	-2.669	-4.038	-1.648
H17	-0.242	-3.017	-3.163
H18	-1.200	-2.675	-0.246
H19	0.481	-2.680	-0.753
H20	0.145	-0.618	-2.119
H21	-2.737	-0.697	-0.939
H22	-2.216	-0.033	-2.523
H23	-0.829	1.685	-1.297
H24	-2.016	1.514	0.028
H25	-0.652	-0.447	0.841
H26	3.428	1.160	0.477
H27	4.211	2.689	2.284
H28	2.543	3.609	3.900
H29	0.153	2.970	3.721
H30	-0.573	1.512	1.887

C=CS[C@H](C=C)C(C)(C)C:

Relaxed:
atom	x (Å)	y (Å)	z (Å)
C1	-2.315	2.735	1.965
C2	-1.225	2.109	1.514
S3	-1.116	1.422	-0.091
C4	0.055	0.048	0.241
C5	1.387	0.626	0.592
C6	1.948	0.510	1.797
C7	0.079	-0.931	-0.957
C8	-1.292	-1.590	-1.106
C9	1.112	-2.018	-0.657
C10	0.452	-0.229	-2.262
H11	-2.304	3.214	2.933
H12	-3.221	2.794	1.378
H13	-0.321	2.053	2.107
H14	-0.337	-0.496	1.104
H15	1.886	1.198	-0.182
H16	1.459	-0.043	2.590
H17	2.905	0.958	2.018
H18	-1.262	-2.325	-1.912
H19	-2.066	-0.861	-1.337
H20	-1.576	-2.106	-0.187
H21	1.081	-2.780	-1.436
H22	0.905	-2.501	0.299
H23	2.121	-1.610	-0.616
H24	1.426	0.255	-2.194
H25	0.500	-0.961	-3.067
H26	-0.284	0.526	-2.537

7.4 kcal/mol higher:
atom	x (Å)	y (Å)	z (Å)
C1	-2.314	2.748	1.968
C2	-1.249	2.127	1.522
S3	-1.083	1.413	-0.116
C4	0.077	0.019	0.233
C5	1.376	0.639	0.603
C6	1.976	0.499	1.774
C7	0.074	-0.947	-0.977
C8	-1.307	-1.568	-1.115
C9	1.125	-2.041	-0.679
C10	0.426	-0.256	-2.216
H11	-2.312	3.217	2.932
H12	-3.236	2.795	1.380
H13	-0.297	2.056	2.109
H14	-0.368	-0.501	1.097
H15	1.860	1.217	-0.187
H16	1.459	-0.015	2.577
H17	2.918	0.969	2.024
H18	-1.237	-2.338	-1.948
H19	-2.077	-0.849	-1.310
H20	-1.545	-2.095	-0.193
H21	1.076	-2.799	-1.437
H22	0.947	-2.491	0.313
H23	2.163	-1.576	-0.629
H24	1.411	0.225	-2.217
H25	0.514	-0.964	-3.050
H26	-0.264	0.524	-2.550

C=CC[C@@H]1C=C[C@@H](Br)C=C1:

Relaxed:
atom	x (Å)	y (Å)	z (Å)
C1	-0.816	-2.129	2.466
C2	-1.467	-1.407	1.555
C3	-1.013	-1.214	0.143
C4	-0.685	0.259	-0.185
C5	-0.456	0.423	-1.654
C6	0.644	0.958	-2.186
C7	1.759	1.479	-1.356
Br8	1.948	3.432	-1.720
C9	1.573	1.290	0.104
C10	0.471	0.749	0.626
H11	-1.191	-2.234	3.474
H12	0.108	-2.636	2.221
H13	-2.390	-0.908	1.835
H14	-1.799	-1.544	-0.540
H15	-0.130	-1.825	-0.055
H16	-1.571	0.847	0.090
H17	-1.238	0.061	-2.311
H18	0.752	1.042	-3.259
H19	2.723	1.110	-1.695
H20	2.380	1.620	0.745
H21	0.400	0.628	1.700

76.5 kcal/mol higher:
atom	x (Å)	y (Å)	z (Å)
C1	-0.849	-2.042	2.547
C2	-1.603	-1.459	1.617
C3	-1.032	-1.257	0.163
C4	-0.701	0.337	-0.241
C5	-0.551	0.522	-1.805
C6	0.623	0.955	-2.101
C7	1.746	1.468	-1.296
Br8	2.021	3.404	-1.599
C9	1.534	1.336	0.032
C10	0.519	0.754	0.616
H11	-1.235	-2.206	3.527
H12	0.175	-2.725	2.265
H13	-2.375	-0.888	1.846
H14	-1.712	-1.561	-0.524
H15	-0.024	-1.889	-0.069
H16	-1.533	0.853	0.207
H17	-1.305	0.132	-2.331
H18	0.783	0.947	-3.291
H19	2.835	1.041	-1.790
H20	2.387	1.687	0.751
H21	0.425	0.605	1.676

N#Cc1ccc(/C=C\C(=O)C[C@H]2CO2)cc1:

Relaxed:
atom	x (Å)	y (Å)	z (Å)
N1	-0.100	-1.693	-4.989
C2	-0.167	-1.659	-3.834
C3	-0.253	-1.617	-2.403
C4	-1.393	-2.105	-1.760
C5	-1.465	-2.073	-0.378
C6	-0.421	-1.541	0.385
C7	-0.532	-1.515	1.850
C8	-0.073	-0.554	2.661
C9	0.573	0.725	2.233
O10	1.682	1.016	2.631
C11	-0.253	1.668	1.389
C12	0.549	2.799	0.819
C13	0.985	2.785	-0.575
O14	-0.131	3.582	-0.164
C15	0.722	-1.071	-0.271
C16	0.809	-1.107	-1.655
H17	-2.208	-2.506	-2.346
H18	-2.346	-2.456	0.121
H19	-1.016	-2.374	2.301
H20	-0.138	-0.688	3.734
H21	-1.037	2.062	2.045
H22	-0.766	1.123	0.597
H23	1.129	3.376	1.527
H24	0.728	1.936	-1.198
H25	1.862	3.346	-0.867
H26	1.560	-0.704	0.305
H27	1.697	-0.755	-2.159

8.7 kcal/mol higher:
atom	x (Å)	y (Å)	z (Å)
N1	-0.100	-1.693	-4.989
C2	-0.167	-1.659	-3.834
C3	-0.253	-1.617	-2.403
C4	-1.393	-2.105	-1.760
C5	-1.465	-2.073	-0.378
C6	-0.421	-1.541	0.385
C7	-0.532	-1.515	1.850
C8	-0.073	-0.554	2.661
C9	0.573	0.725	2.233
O10	1.682	1.016	2.631
C11	-0.253	1.668	1.389
C12	0.549	2.799	0.819
C13	0.985	2.785	-0.575
O14	-0.131	3.582	-0.164
C15	0.722	-1.071	-0.271
C16	0.809	-1.107	-1.655
H17	-2.208	-2.506	-2.346
H18	-2.346	-2.456	0.121
H19	-1.016	-2.374	2.301
H20	-0.130	-0.672	3.605
H21	-1.037	2.062	2.045
H22	-0.766	1.123	0.597
H23	1.129	3.376	1.527
H24	0.728	1.936	-1.198
H25	1.862	3.346	-0.867
H26	1.560	-0.704	0.305
H27	1.697	-0.755	-2.159

C=CC/C=N\C(=O)COC:

150.9 kcal/mol higher:
atom	x (Å)	y (Å)	z (Å)
C1	-3.037	-0.571	-1.416
C2	-1.767	-0.481	-0.845
C3	-1.509	-0.824	0.641
C4	-0.954	0.497	0.886
N5	0.223	0.703	1.558
C6	1.241	-0.359	1.789
O7	1.318	-0.999	2.612
C8	2.074	-0.389	0.333
O9	1.506	-0.026	-0.643
C10	1.976	1.623	-0.969
H11	-3.817	-0.757	-0.841
H12	-3.169	-0.459	-2.403
H13	-0.918	-0.452	-1.518
H14	-0.787	-1.569	0.828
H15	-2.411	-0.997	1.126
H16	-1.625	1.363	0.995
H17	3.201	0.002	0.626
H18	2.122	-1.310	0.231
H19	1.521	2.049	-0.166
H20	1.418	1.703	-1.843
H21	3.046	1.532	-0.885

Relaxed:
atom	x (Å)	y (Å)	z (Å)
C1	-3.003	-0.597	-1.405
C2	-1.777	-0.600	-0.888
C3	-1.489	-0.755	0.579
C4	-0.915	0.524	1.125
N5	0.259	0.708	1.567
C6	1.201	-0.319	1.624
O7	1.383	-0.997	2.607
C8	2.091	-0.477	0.394
O9	1.588	0.101	-0.781
C10	1.964	1.458	-0.933
H11	-3.878	-0.731	-0.782
H12	-3.165	-0.472	-2.466
H13	-0.910	-0.463	-1.524
H14	-0.793	-1.575	0.754
H15	-2.415	-0.976	1.112
H16	-1.578	1.388	1.109
H17	3.082	-0.086	0.647
H18	2.187	-1.549	0.228
H19	1.594	2.070	-0.109
H20	1.525	1.804	-1.866
H21	3.051	1.550	-0.993

NCCC(=S)OCc1ccc(N)cc1:

Relaxed:
atom	x (Å)	y (Å)	z (Å)
N1	1.993	-0.951	-1.764
C2	0.983	-1.943	-2.119
C3	0.914	-3.033	-1.051
C4	0.435	-2.469	0.257
S5	1.351	-2.362	1.604
O6	-0.822	-2.046	0.124
C7	-1.418	-1.248	1.174
C8	-1.048	0.192	1.004
C9	-1.568	0.925	-0.063
C10	-1.216	2.251	-0.261
C11	-0.331	2.883	0.616
N12	0.073	4.197	0.387
C13	0.189	2.155	1.688
C14	-0.165	0.827	1.874
H15	1.757	-0.502	-0.887
H16	2.027	-0.221	-2.462
H17	1.280	-2.407	-3.060
H18	-0.019	-1.525	-2.257
H19	0.206	-3.799	-1.372
H20	1.894	-3.477	-0.906
H21	-2.485	-1.405	1.036
H22	-1.103	-1.635	2.140
H23	-2.257	0.450	-0.750
H24	-1.626	2.803	-1.096
H25	0.405	4.682	1.204
H26	-0.584	4.754	-0.132
H27	0.879	2.632	2.371
H28	0.257	0.270	2.700

131.7 kcal/mol higher:
atom	x (Å)	y (Å)	z (Å)
N1	1.928	-1.063	-1.660
C2	1.008	-1.788	-2.171
C3	1.023	-3.021	-1.166
C4	0.602	-2.529	0.250
S5	1.386	-2.391	1.637
O6	-0.830	-2.066	0.122
C7	-1.453	-1.268	1.223
C8	-1.014	0.221	0.969
C9	-1.564	0.773	-0.143
C10	-1.169	2.224	-0.203
C11	-0.322	2.838	0.614
N12	0.045	4.076	0.250
C13	0.165	2.152	1.759
C14	-0.188	0.797	1.927
H15	1.679	-0.482	-1.003
H16	2.080	-0.290	-2.429
H17	1.230	-2.455	-3.057
H18	0.063	-1.526	-2.179
H19	0.103	-3.814	-1.336
H20	1.981	-3.491	-1.003
H21	-2.403	-1.351	1.206
H22	-1.160	-1.665	2.129
H23	-2.228	0.550	-0.801
H24	-1.669	2.739	-1.109
H25	0.467	4.671	1.179
H26	-0.571	4.755	-0.119
H27	0.896	2.591	2.297
H28	0.300	0.211	2.769